# Acidities of C#Cc1cccc(C(=O)OCS(C)(=O)=O)c1, calculated (isolated molecules, 298.15 K, ±3 kJ/mol)

ion formed: atom, deprotonation enthalpy (kJ/mol)
C#Cc1cccc(C(=O)OCS([CH2-])(=O)=O)c1: C, 1497
C#Cc1cccc(C(=O)O[CH-]S(C)(=O)=O)c1: C, 1498
[C-]#Cc1cccc(C(=O)OCS(C)(=O)=O)c1: C, 1515